Isomers of C6H10F2O3S, calculated (isolated molecules, 298.15 K, from a machine-learned potential, ±0.9 kJ/mol):

isomer: enthalpy above the lowest of these (kJ/mol)
- CC(=O)O[C@@H](C[S@@](C)=O)C(F)F: 0.0
- CC(=O)O[C@@H](C[S@](C)=O)C(F)F: 2.0